**Vibrations of NN[C@]1(F)CCOC[C@H]1C(=O)O, C6H11FN2O3, calculated (gas phase, harmonic)**

Frequencies (harmonic, cm-1): 16, 96, 134, 182, 194, 209, 263, 292, 301, 367, 376, 404, 452, 479, 523, 564, 584, 658, 668, 723, 774, 834, 842, 904, 922, 977, 983, 1029, 1044, 1070, 1143, 1151, 1162, 1187, 1198, 1256, 1277, 1282, 1306, 1328, 1336, 1358, 1383, 1399, 1404, 1431, 1478, 1502, 1516, 1550, 1678, 1802, 3020, 3020, 3061, 3074, 3121, 3141, 3145, 3480, 3518, 3594, 3762
Zero-point energy: 118.5 kcal/mol
Entropy at 298.15 K (vibrations below 60 cm^-1 counted as 60): 430.9 J/(mol K)
Rotational constants (GHz): 1.118, 1.000, 0.602